Enthalpies of homolysis of CBCN (computed, gas phase, 298.15 K, ±0.4 kcal/mol)

bond: radicals formed, enthalpy of homolysis (kcal/mol)
C-H: CB[CH]N + [H], 71.4
C-N: [CH2]BC + [NH2], 76.4
C-B: [BH]C + [CH2]N, 93.8
C-H: [CH2]BCN + [H], 95.4
N-H: CBC[NH] + [H], 98.3
B-H: C[B]CN + [H], 104.1
C-B: [CH3] + [BH]CN, 104.8